## Computed enthalpies of homolysis (gas phase, 298.15 K, some bonds left out, machine-learned potential, ±1.8 kJ/mol)

### CO[SiH2]S(C)(=O)=O

bond  radicals formed                               enthalpy of homolysis (kJ/mol)
C-O   methyl radical ([CH3]) + CS(=O)(=O)[SiH2][O]  379.8
O-Si  methoxy radical (C[O]) + CS(=O)(=O)[SiH2]     483.8
S-Si  CO[SiH2] + C[S](=O)=O                         280.9
C-S   CO[SiH2][S](=O)=O + methyl radical ([CH3])    264.2
C-H   [CH2]O[SiH2]S(C)(=O)=O + hydrogen atom ([H])  411.7
Si-H  CO[SiH]S(C)(=O)=O + hydrogen atom ([H])       385.8
C-H   [CH2]S(=O)(=O)[SiH2]OC + hydrogen atom ([H])  436.1

### CO[SiH2]SC

bond  radicals formed                       enthalpy of homolysis (kJ/mol)
C-O   methyl radical ([CH3]) + CS[SiH2][O]  387.7
O-Si  methoxy radical (C[O]) + CS[SiH2]     477.6
S-Si  CO[SiH2] + C[S]                       375.1
C-S   CO[SiH2][S] + methyl radical ([CH3])  308.2
C-H   [CH2]O[SiH2]SC + hydrogen atom ([H])  406.0
Si-H  CO[SiH]SC + hydrogen atom ([H])       387.6
C-H   [CH2]S[SiH2]OC + hydrogen atom ([H])  399.4

### CS(=O)CO[SiH3]

bond  radicals formed                           enthalpy of homolysis (kJ/mol)
C-S   methyl radical ([CH3]) + O=[S]CO[SiH3]    237.3
C-S   C[S]=O + [CH2]O[SiH3]                     216.9
C-O   [CH2]S(C)=O + [O][SiH3]                   402.5
C-H   [CH2]S(=O)CO[SiH3] + hydrogen atom ([H])  427.9
C-H   CS(=O)[CH]O[SiH3] + hydrogen atom ([H])   397.2
Si-H  CS(=O)CO[SiH2] + hydrogen atom ([H])      382.5

### CSCO[SiH2]N

bond  radicals formed                        enthalpy of homolysis (kJ/mol)
C-S   methyl radical ([CH3]) + N[SiH2]OC[S]  312.7
C-S   C[S] + [CH2]O[SiH2]N                   301.8
C-O   [CH2]SC + N[SiH2][O]                   374.8
O-Si  CSC[O] + N[SiH2]                       491.8
N-Si  CSCO[SiH2] + amino radical ([NH2])     465.3
C-H   [CH2]SCO[SiH2]N + hydrogen atom ([H])  397.8
C-H   CS[CH]O[SiH2]N + hydrogen atom ([H])   390.8
Si-H  CSCO[SiH]N + hydrogen atom ([H])       404.1
N-H   CSCO[SiH2][NH] + hydrogen atom ([H])   471.7

### CS[SiH2]OCCF

bond  radicals formed                         enthalpy of homolysis (kJ/mol)
C-S   methyl radical ([CH3]) + FCCO[SiH2][S]  310.5
S-Si  C[S] + FCCO[SiH2]                       376.8
O-Si  CS[SiH2] + [O]CCF                       485.7
C-O   CS[SiH2][O] + [CH2]CF                   400.8
C-C   [CH2]O[SiH2]SC + [CH2]F                 376.6
C-F   [CH2]CO[SiH2]SC + fluorine atom ([F])   475.5
C-H   [CH2]S[SiH2]OCCF + hydrogen atom ([H])  401.9
Si-H  CS[SiH]OCCF + hydrogen atom ([H])       388.3
C-H   CS[SiH2]O[CH]CF + hydrogen atom ([H])   399.5
C-H   CS[SiH2]OC[CH]F + hydrogen atom ([H])   423.4

### C[SiH2]OCC(C)=O

bond  radicals formed                            enthalpy of homolysis (kJ/mol)
C-Si  methyl radical ([CH3]) + CC(=O)CO[SiH2]    384.2
O-Si  C[SiH2] + CC(=O)C[O]                       483.8
C-O   C[SiH2][O] + [CH2]C(C)=O                   375.7
C-C   [CH2]O[SiH2]C + acetyl radical (C[C]=O)    335.6
C-C   C[SiH2]OC[C]=O + methyl radical ([CH3])    357.8
C-H   [CH2][SiH2]OCC(C)=O + hydrogen atom ([H])  423.9
Si-H  C[SiH]OCC(C)=O + hydrogen atom ([H])       394.1
C-H   C[SiH2]O[CH]C(C)=O + hydrogen atom ([H])   341.2
C-H   [CH2]C(=O)CO[SiH2]C + hydrogen atom ([H])  404.2

### FCCO[SiH3]

bond  radicals formed                      enthalpy of homolysis (kJ/mol)
C-F   fluorine atom ([F]) + [CH2]CO[SiH3]  473.8
C-C   [CH2]F + [CH2]O[SiH3]                374.1
C-O   [CH2]CF + [O][SiH3]                  404.6
O-Si  [O]CCF + [SiH3]                      473.8
C-H   F[CH]CO[SiH3] + hydrogen atom ([H])  420.5
C-H   FC[CH]O[SiH3] + hydrogen atom ([H])  399.7
Si-H  FCCO[SiH2] + hydrogen atom ([H])     388.0

### FCO[SiH3]

bond  radicals formed                     enthalpy of homolysis (kJ/mol)
C-F   fluorine atom ([F]) + [CH2]O[SiH3]  485.3
C-O   [CH2]F + [O][SiH3]                  434.6
O-Si  [O]CF + [SiH3]                      459.2
C-H   F[CH]O[SiH3] + hydrogen atom ([H])  410.0
Si-H  FCO[SiH2] + hydrogen atom ([H])     390.4